Calculated effects of one substituent (isolated molecules, 298.15 K, from a machine-learned potential, ±0.5 kcal/mol)

Bond dissociation enthalpy

substituent: molecule; product; bond dissociation enthalpy (kcal/mol)
fluoro: FCNCCl; FC[N]CCl + [H]; 101.5
acetoxy: CC(=O)OCNCCl; CC(=O)OC[N]CCl + [H]; 102.7
aminomethyl: NCCNCCl; NCC[N]CCl + [H]; 98.6
methoxycarbonyl: COC(=O)CNCCl; COC(=O)C[N]CCl + [H]; 101.0
nitro: O=[N+]([O-])CNCCl; O=[N+]([O-])C[N]CCl + [H]; 103.5
tert-butyl: CC(C)(C)CNCCl; CC(C)(C)C[N]CCl + [H]; 98.4
methyl: CCNCCl; CC[N]CCl + [H]; 99.3
phenyl: ClCNCc1ccccc1; ClC[N]Cc1ccccc1 + [H]; 100.4
chloro: ClCNCCl; ClC[N]CCl + [H]; 100.7
ethynyl: C#CCNCCl; C#CC[N]CCl + [H]; 100.8
acetamido: CC(=O)NCNCCl; CC(=O)NC[N]CCl + [H]; 103.1
methoxy: COCNCCl; COC[N]CCl + [H]; 100.5

ethynyl: C#CCC(C)OC(C)=O; C#C[CH2] + C[CH]OC(C)=O; 78.1
benzyl: CC(=O)OC(C)CCc1ccccc1; C[CH]OC(C)=O + [CH2]Cc1ccccc1; 90.3
H: CC(=O)OC(C)C; C[CH]OC(C)=O + [CH3]; 89.6
trifluoromethyl: CC(=O)OC(C)CC(F)(F)F; C[CH]OC(C)=O + [CH2]C(F)(F)F; 90.7
mercapto: CC(=O)OC(C)CS; C[CH]OC(C)=O + [CH2]S; 83.1
fluoromethyl: CC(=O)OC(C)CCF; C[CH]OC(C)=O + [CH2]CF; 90.0
4-pyridyl: CC(=O)OC(C)Cc1ccncc1; C[CH]OC(C)=O + [CH2]c1ccncc1; 78.5
bromo: CC(=O)OC(C)CBr; C[CH]OC(C)=O + [CH2]Br; 88.5
4-nitrophenyl: CC(=O)OC(C)Cc1ccc([N+](=O)[O-])cc1; C[CH]OC(C)=O + [CH2]c1ccc([N+](=O)[O-])cc1; 77.1
vinyl: C=CCC(C)OC(C)=O; [CH2]C=C + C[CH]OC(C)=O; 74.5
4-cyanophenyl: CC(=O)OC(C)Cc1ccc(C#N)cc1; C[CH]OC(C)=O + [CH2]c1ccc(C#N)cc1; 77.0
amino: CC(=O)OC(C)CN; C[CH]OC(C)=O + [CH2]N; 82.5

Proton affinity

substituent: molecule; product; proton affinity (kcal/mol)
acetoxy: CC(=O)OCC(O)(C#N)c1ccc(C)cc1; CC(=O)OCC(O)(C#[NH+])c1ccc(C)cc1; 196.1
nitro: Cc1ccc(C(O)(C#N)C[N+](=O)[O-])cc1; Cc1ccc(C(O)(C#[NH+])C[N+](=O)[O-])cc1; 188.4
tert-butyl: Cc1ccc(C(O)(C#N)CC(C)(C)C)cc1; Cc1ccc(C(O)(C#[NH+])CC(C)(C)C)cc1; 195.2
mercapto: Cc1ccc(C(O)(C#N)CS)cc1; Cc1ccc(C(O)(C#[NH+])CS)cc1; 191.6
cyclobutyl: Cc1ccc(C(O)(C#N)CC2CCC2)cc1; Cc1ccc(C(O)(C#[NH+])CC2CCC2)cc1; 194.5
H: Cc1ccc(C(C)(O)C#N)cc1; Cc1ccc(C(C)(O)C#[NH+])cc1; 192.8